Heats of reaction, calculated (gas phase, 298.15 K, machine-learned potential, ±0.03 eV):

reaction: type | reaction enthalpy (eV) | Gibbs energy of reaction (eV)
CS(=O)(=O)OC=CCO + bromine, BrBr -> CS(=O)(=O)OC(Br)C(Br)CO: addition of bromine to the C=C bond | -1.209 | -0.702
CS(=O)(=O)OC=CCO + water, O -> CS(=O)(=O)O + OC=CCO: hydrolysis of the sulfonate or sulfate | -0.063 | -0.133
CS(=O)(=O)OC=CCS + hydrogen, [H][H] -> CS(=O)(=O)OCCCS: hydrogenation of the C=C bond | -1.324 | -0.923
CS(=O)(=O)OC=CCS + methane, C -> CC=COS(C)(=O)=O + methanethiol, CS: exchange of groups with methane | 0.122 | 0.020
CS(=O)CC=CCl + 1,3-butadiene, C=CC=C -> CS(=O)CC1CC=CCC1Cl: Diels-Alder reaction with 1,3-butadiene | -1.811 | -1.163
CS(=O)CC=CCl + chlorine, ClCl -> O=S(CCl)CC=CCl + hydrogen chloride, Cl: chlorination of a saturated carbon | -1.085 | -1.052
CSC=CCBr + methane, C -> bromomethane, CBr + CC=CSC: exchange of groups with methane | 0.160 | 0.083
CSC=CCBr + 1,3-butadiene, C=CC=C -> CSC1CC=CCC1CBr: Diels-Alder reaction with 1,3-butadiene | -1.711 | -1.045